**Calculated conformers (isolated molecules, atoms numbered as in the SMILES, hydrogens last, ±0.1 kcal/mol)**

CC(=O)C/C=C(\O)Cc1ccccc1

conformer: shape, energy above the lowest (kcal/mol)
- 1: C1-C2-C4-C5 -96°; C2-C4-C5-C6 -69°; C5-C6-O7-H21 21°; C5-C6-C8-C9 1°; C6-C8-C9-C10 -91°; hydrogen bond O7-H···O3 1.85 Å, 0.00
- 2: C1-C2-C4-C5 -96°; C2-C4-C5-C6 -67°; C5-C6-O7-H21 21°; C5-C6-C8-C9 -109°; C6-C8-C9-C10 99°; hydrogen bond O7-H···O3 1.84 Å, 0.54
- 3: C1-C2-C4-C5 -94°; C2-C4-C5-C6 -67°; C5-C6-O7-H21 21°; C5-C6-C8-C9 -111°; C6-C8-C9-C10 -87°; hydrogen bond O7-H···O3 1.86 Å, 0.56
- 4: C1-C2-C4-C5 -97°; C2-C4-C5-C6 -68°; C5-C6-O7-H21 19°; C5-C6-C8-C9 112°; C6-C8-C9-C10 -95°; hydrogen bond O7-H···O3 1.85 Å, 0.84

CC(=O)CC/C(O)=C/B(O)O

- 1: C1-C2-C4-C5 -160°; C2-C4-C5-C6 76°; C4-C5-C6-O7 72°; C5-C6-O7-H19 -178°; C6-C8-B9-O10 2°; hydrogen bond O7-H···O10 1.84 Å, 0.00
- 2: C1-C2-C4-C5 108°; C2-C4-C5-C6 -63°; C4-C5-C6-O7 -65°; C5-C6-O7-H19 179°; C6-C8-B9-O10 180°; hydrogen bond O7-H···O11 1.84 Å, 0.28
- 3: C1-C2-C4-C5 -117°; C2-C4-C5-C6 66°; C4-C5-C6-O7 68°; C5-C6-O7-H19 -179°; C6-C8-B9-O10 -179°; hydrogen bond O7-H···O11 1.84 Å, 0.30
- 4: C1-C2-C4-C5 -106°; C2-C4-C5-C6 65°; C4-C5-C6-O7 64°; C5-C6-O7-H19 180°; C6-C8-B9-O10 0°; hydrogen bond O7-H···O10 1.85 Å, 3.97

CC(=O)CC/C(O)=C\B(O)O

- 1: C1-C2-C4-C5 -86°; C2-C4-C5-C6 -68°; C4-C5-C6-O7 -70°; C5-C6-O7-H19 174°; C6-C8-B9-O10 0°, 0.00
- 2: C1-C2-C4-C5 90°; C2-C4-C5-C6 -177°; C4-C5-C6-O7 -81°; C5-C6-O7-H19 177°; C6-C8-B9-O10 175°, 0.10
- 3: C1-C2-C4-C5 -168°; C2-C4-C5-C6 70°; C4-C5-C6-O7 56°; C5-C6-O7-H19 179°; C6-C8-B9-O10 -21°, 0.31

CC(=O)CC/C(O)=C/C(=O)O

- 1: C1-C2-C4-C5 -179°; C2-C4-C5-C6 -178°; C4-C5-C6-O7 61°; C5-C6-O7-H19 -180°; C6-C8-C9-O10 0°; hydrogen bond O7-H···O10 1.71 Å, 0.00
- 2: C1-C2-C4-C5 164°; C2-C4-C5-C6 -74°; C4-C5-C6-O7 -63°; C5-C6-O7-H19 180°; C6-C8-C9-O10 0°; hydrogen bond O7-H···O10 1.71 Å, 0.07
- 3: C1-C2-C4-C5 115°; C2-C4-C5-C6 -64°; C4-C5-C6-O7 -63°; C5-C6-O7-H19 179°; C6-C8-C9-O10 0°; hydrogen bond O7-H···O10 1.72 Å, 0.77
- 4: C1-C2-C4-C5 180°; C2-C4-C5-C6 -180°; C4-C5-C6-O7 -179°; C5-C6-O7-H19 -180°; C6-C8-C9-O10 0°; hydrogen bond O7-H···O10 1.72 Å, 0.94

CC(=O)CC/C(O)=C/C(F)(F)F

- 1: C1-C2-C4-C5 165°; C2-C4-C5-C6 79°; C4-C5-C6-O7 -67°; C5-C6-O7-H20 4°; C6-C8-C9-F10 -180°; hydrogen bond O7-H···O3 1.79 Å, 0.00
- 2: C1-C2-C4-C5 163°; C2-C4-C5-C6 -76°; C4-C5-C6-O7 -70°; C5-C6-O7-H20 179°; C6-C8-C9-F10 -1°, 0.73
- 3: C1-C2-C4-C5 -166°; C2-C4-C5-C6 77°; C4-C5-C6-O7 70°; C5-C6-O7-H20 -179°; C6-C8-C9-F10 -122°, 0.74
- 4: C1-C2-C4-C5 177°; C2-C4-C5-C6 -180°; C4-C5-C6-O7 61°; C5-C6-O7-H20 180°; C6-C8-C9-F10 -120°, 0.78
- 5: C1-C2-C4-C5 167°; C2-C4-C5-C6 80°; C4-C5-C6-O7 -67°; C5-C6-O7-H20 2°; C6-C8-C9-F10 -121°; hydrogen bond O7-H···O3 1.80 Å, 0.80

CC(=O)CC/C(O)=C\C(F)(F)F

- 1: C1-C2-C4-C5 -169°; C2-C4-C5-C6 -76°; C4-C5-C6-O7 75°; C5-C6-O7-H20 -12°; C6-C8-C9-F10 -66°; hydrogen bond O7-H···O3 1.80 Å, 0.00
- 2: C1-C2-C4-C5 -177°; C2-C4-C5-C6 -176°; C4-C5-C6-O7 75°; C5-C6-O7-H20 -178°; C6-C8-C9-F10 -69°, 4.06
- 3: C1-C2-C4-C5 -171°; C2-C4-C5-C6 -174°; C4-C5-C6-O7 74°; C5-C6-O7-H20 -178°; C6-C8-C9-F10 -70°, 4.06
- 4: C1-C2-C4-C5 166°; C2-C4-C5-C6 170°; C4-C5-C6-O7 -78°; C5-C6-O7-H20 -12°; C6-C8-C9-F10 69°, 5.36
- 5: C1-C2-C4-C5 -88°; C2-C4-C5-C6 -63°; C4-C5-C6-O7 -62°; C5-C6-O7-H20 174°; C6-C8-C9-F10 -59°, 5.39